Bond strengths of NC(=O)C1CNCCO1, calculated (gas phase, 298.15 K, some bonds left out, machine-learned potential, ±0.5 kcal/mol):

| bond | radicals formed | bond dissociation enthalpy (kcal/mol) |
| --- | --- | --- |
| C-N | [NH2] + O=[C]C1CNCCO1 | 102.3 |
| C-C | N[C]=O + [CH]1CNCCO1 | 87.5 |
| N-H | [NH]C(=O)C1CNCCO1 + [H] | 116.3 |
| C-H | NC(=O)C1[CH]NCCO1 + [H] | 93.1 |
| N-H | NC(=O)C1C[N]CCO1 + [H] | 95.7 |
| C-H | NC(=O)C1CN[CH]CO1 + [H] | 92.8 |
| C-H | NC(=O)C1CNC[CH]O1 + [H] | 97.8 |